Fish of single atoms of S, S15, calculated:

Start (Å):
S (6.27, -0.11, 0.04); S (4.46, 1.03, -0.13); S (2.40, 2.02, 0.03); S (0.37, 2.95, -0.02); S (-1.43, 1.86, 0.09); S (-2.94, 0.45, 0.00); S (-4.74, -1.11, 0.02); S (-6.33, -2.30, 0.10); S (-6.43, 0.03, -0.10); S (-6.41, 2.21, 0.08); S (-4.73, 0.93, 0.02); S (-1.40, -1.96, -0.05); S (0.33, -3.12, 0.01); S (2.42, -1.90, -0.06); S (4.44, -0.91, -0.02)

Relaxed: 3 S3 and 3 S2
Energy released: 1365 kJ/mol, ±2%